Reaction enthalpies from bond strengths, computed (isolated molecules, 298.15 K, bond dissociation enthalpies in kJ/mol, ±2 kJ/mol):

C=Cc1cccc(CCCl)c1 + C (methane) → Cc1cccc(CCCl)c1 + C=C (ethylene): ΔH 29 kJ/mol
  broken: C-C in C=Cc1cccc(CCCl)c1 485, C-H in C (methane) 438
  formed: C-C in Cc1cccc(CCCl)c1 432, C-H in C=C (ethylene) 462